Bond strengths, calculated (gas phase, 298.15 K, some bonds left out, machine-learned potential, ±0.02 eV):

C=CC1CC(=O)N1:

bond: radicals formed | bond dissociation enthalpy (eV)
C-C: [CH]=C + O=C1C[CH]N1 | 4.346
C-H: [CH]=CC1CC(=O)N1 + [H] | 4.836
C-H: C=[C]C1CC(=O)N1 + [H] | 4.748
C-H: C=C[C]1CC(=O)N1 + [H] | 3.597
C-H: C=CC1[CH]C(=O)N1 + [H] | 4.392
N-H: C=CC1CC(=O)[N]1 + [H] | 4.757

C=CC1NC(=O)C1C1CO1:

C-C: [CH]=C + O=C1N[CH]C1C1CO1 | 4.397
C-C: C=CC1[CH]C(=O)N1 + [CH]1CO1 | 4.249
C-H: [CH]=CC1NC(=O)C1C1CO1 + [H] | 4.842
C-H: C=[C]C1NC(=O)C1C1CO1 + [H] | 4.806
C-H: C=C[C]1NC(=O)C1C1CO1 + [H] | 3.663
N-H: C=CC1[N]C(=O)C1C1CO1 + [H] | 4.749
C-H: C=CC1NC(=O)[C]1C1CO1 + [H] | 4.266
C-H: C=CC1NC(=O)C1[C]1CO1 + [H] | 4.434
C-H: C=CC1NC(=O)C1C1[CH]O1 + [H] | 4.540

C=CCC1C(=O)NC1SC:

C-C: [CH]=C + [CH2]C1C(=O)NC1SC | 4.369
C-C: [CH2]C=C + CSC1[CH]C(=O)N1 | 3.312
C-S: C=CCC1[CH]NC1=O + C[S] | 3.193
C-S: C=CCC1C(=O)NC1[S] + [CH3] | 3.227
C-H: [CH]=CCC1C(=O)NC1SC + [H] | 4.820
C-H: C=[C]CC1C(=O)NC1SC + [H] | 4.681
C-H: C=C[CH]C1C(=O)NC1SC + [H] | 3.714
C-H: C=CC[C]1C(=O)NC1SC + [H] | 4.198
N-H: C=CCC1C(=O)[N]C1SC + [H] | 4.696
C-H: C=CCC1[C](SC)NC1=O + [H] | 4.079
C-H: [CH2]SC1NC(=O)C1CC=C + [H] | 4.084

C=CCC1CC(=O)N1:

C-C: [CH]=C + [CH2]C1CC(=O)N1 | 4.368
C-C: [CH2]C=C + O=C1C[CH]N1 | 3.270
C-H: [CH]=CCC1CC(=O)N1 + [H] | 4.817
C-H: C=[C]CC1CC(=O)N1 + [H] | 4.689
C-H: C=C[CH]C1CC(=O)N1 + [H] | 3.754
C-H: C=CC[C]1CC(=O)N1 + [H] | 4.217
C-H: C=CCC1[CH]C(=O)N1 + [H] | 4.393
N-H: C=CCC1CC(=O)[N]1 + [H] | 4.723

C=CCC1NC(=O)C1C1CO1:

C-C: [CH]=C + [CH2]C1NC(=O)C1C1CO1 | 4.356
C-C: [CH2]C=C + O=C1N[CH]C1C1CO1 | 3.310
C-C: C=CCC1[CH]C(=O)N1 + [CH]1CO1 | 4.239
C-H: [CH]=CCC1NC(=O)C1C1CO1 + [H] | 4.851
C-H: C=[C]CC1NC(=O)C1C1CO1 + [H] | 4.699
C-H: C=C[CH]C1NC(=O)C1C1CO1 + [H] | 3.772
C-H: C=CC[C]1NC(=O)C1C1CO1 + [H] | 4.225
N-H: C=CCC1[N]C(=O)C1C1CO1 + [H] | 4.737
C-H: C=CCC1NC(=O)[C]1C1CO1 + [H] | 4.262
C-H: C=CCC1NC(=O)C1[C]1CO1 + [H] | 4.435
C-H: C=CCC1NC(=O)C1C1[CH]O1 + [H] | 4.543

C=CCC1NC(=O)C1N:

C-C: [CH]=C + [CH2]C1NC(=O)C1N | 4.347
C-C: [CH2]C=C + NC1[CH]NC1=O | 3.269
C-N: C=CCC1[CH]C(=O)N1 + [NH2] | 3.798
C-H: [CH]=CCC1NC(=O)C1N + [H] | 4.830
C-H: C=[C]CC1NC(=O)C1N + [H] | 4.686
C-H: C=C[CH]C1NC(=O)C1N + [H] | 3.718
C-H: C=CC[C]1NC(=O)C1N + [H] | 4.202
C-H: C=CCC1NC(=O)[C]1N + [H] | 3.847
N-H: C=CCC1NC(=O)C1[NH] + [H] | 4.321

CC#CC1C(=O)NC1C#N:

C-C: [CH3] + [C]#CC1C(=O)NC1C#N | 5.531
C-C: [C]#CC + N#CC1[CH]C(=O)N1 | 5.427
C-C: CC#CC1[CH]NC1=O + [C]#N | 5.005
C-H: [CH2]C#CC1C(=O)NC1C#N + [H] | 3.967
C-H: CC#C[C]1C(=O)NC1C#N + [H] | 3.831
C-H: CC#CC1[C](C#N)NC1=O + [H] | 3.911

CC#CC1C(=O)NC1C(C)=O:

C-C: [CH3] + [C]#CC1C(=O)NC1C(C)=O | 5.501
C-C: [C]#CC + CC(=O)C1[CH]C(=O)N1 | 5.381
C-C: CC#CC1[CH]NC1=O + C[C]=O | 3.582
C-C: CC#CC1C(=O)NC1[C]=O + [CH3] | 3.765
C-H: [CH2]C#CC1C(=O)NC1C(C)=O + [H] | 3.953
C-H: CC#C[C]1C(=O)NC1C(C)=O + [H] | 3.771
N-H: CC#CC1C(=O)[N]C1C(C)=O + [H] | 4.752
C-H: CC#CC1[C](C(C)=O)NC1=O + [H] | 3.727
C-H: [CH2]C(=O)C1NC(=O)C1C#CC + [H] | 4.183